Enthalpies of isomers (computed, gas phase, 298.15 K):

C4H7F2NO2 (±0.8 kJ/mol)

isomer,relative enthalpy (kJ/mol)
OC/C(CC(F)F)=N\O,3.4
OC/C(CC(F)F)=N/O,0.0

C10H11NO2 (±1 kJ/mol)

isomer,relative enthalpy (kJ/mol)
Nc1ccc(/C=C\CC(=O)O)cc1,6.2
Nc1ccc(/C=C/CC(=O)O)cc1,0.0

C4H7ClN4S (±1.9 kJ/mol)

isomer,relative enthalpy (kJ/mol)
NCNCc1snnc1Cl,39.2
CSc1nnn(CN)c1Cl,33.3
CCN(N)c1nsc(Cl)n1,0.0

C17H34N3O2P (±1.4 kJ/mol)

isomer,relative enthalpy (kJ/mol)
CP(C)[C@H]1CCCC[C@H]1NCN(O)CC(=O)N1CCCCCC1,5.4
CP(C)[C@H]1CCCC[C@@H]1NCN(O)CC(=O)N1CCCCCC1,0.0

C10H16OS (±0.9 kJ/mol)

isomer,relative enthalpy (kJ/mol)
C1C[C@H]2CCSC[C@H]2[C@@H]2O[C@H]2C1,72.9
C1C[C@H]2CCSC[C@@H]2[C@@H]2O[C@H]2C1,68.5
C1C[C@H]2CCSC[C@@H]2[C@H]2O[C@@H]2C1,60.3
C1C[C@H]2CCSC[C@@H]2[C@H]2O[C@H]2C1,0.0

C10H12S (±0.9 kJ/mol)

isomer,relative enthalpy (kJ/mol)
S[C@H]1CC[C@H]1c1ccccc1,4.4
S[C@H]1CC[C@@H]1c1ccccc1,0.0